# Computed tautomeric equilibria (isolated molecules, 298.15 K, ±0.4 kcal/mol)

{"tautomer_a": "O=CCC(O)C1CC1", "tautomer_b": "OC=CC(O)C1CC1", "delta_h_a_to_b_kcal_per_mol": 7.4, "delta_g_a_to_b_kcal_per_mol": 7.5, "b_at_equilibrium": "<1"}
{"tautomer_a": "O=CCC(O)C1CCC1", "tautomer_b": "OC=CC(O)C1CCC1", "delta_h_a_to_b_kcal_per_mol": 8.2, "delta_g_a_to_b_kcal_per_mol": 8.2, "b_at_equilibrium": "<1"}
{"tautomer_a": "O=CCC(O)C1CO1", "tautomer_b": "OC=CC(O)C1CO1", "delta_h_a_to_b_kcal_per_mol": 6.2, "delta_g_a_to_b_kcal_per_mol": 6.9, "b_at_equilibrium": "<1"}
{"tautomer_a": "O=CCC(O)CF", "tautomer_b": "OC=CC(O)CF", "delta_h_a_to_b_kcal_per_mol": 9.4, "delta_g_a_to_b_kcal_per_mol": 9.6, "b_at_equilibrium": "<1"}
{"tautomer_a": "O=CC(F)Cl", "tautomer_b": "OC=C(F)Cl", "delta_h_a_to_b_kcal_per_mol": 8.5, "delta_g_a_to_b_kcal_per_mol": 9.0, "b_at_equilibrium": "<1"}
{"tautomer_a": "O=[N+]([O-])C(F)Cl", "tautomer_b": "[O-][N+](O)=C(F)Cl", "delta_h_a_to_b_kcal_per_mol": 19.0, "delta_g_a_to_b_kcal_per_mol": 18.9, "b_at_equilibrium": "<1"}
{"tautomer_a": "CC(=O)C(C)(N)C#N", "tautomer_b": "C=C(O)C(C)(N)C#N", "delta_h_a_to_b_kcal_per_mol": 9.1, "delta_g_a_to_b_kcal_per_mol": 10.3, "b_at_equilibrium": "<1"}
{"tautomer_a": "CC(=O)CC(C)(N)C#N", "tautomer_b": "CC(O)=CC(C)(N)C#N", "delta_h_a_to_b_kcal_per_mol": 7.6, "delta_g_a_to_b_kcal_per_mol": 8.3, "b_at_equilibrium": "<1"}
{"tautomer_a": "CC(=O)CC(C)(N)C#N", "tautomer_b": "C=C(O)CC(C)(N)C#N", "delta_h_a_to_b_kcal_per_mol": 10.0, "delta_g_a_to_b_kcal_per_mol": 11.1, "b_at_equilibrium": "<1"}
{"tautomer_a": "CC(=O)NC(C)(N)C#N", "tautomer_b": "C=C(O)NC(C)(N)C#N", "delta_h_a_to_b_kcal_per_mol": 22.8, "delta_g_a_to_b_kcal_per_mol": 24.2, "b_at_equilibrium": "<1"}
{"tautomer_a": "CC(=O)NC(C)(N)C#N", "tautomer_b": "CC(O)=NC(C)(N)C#N", "delta_h_a_to_b_kcal_per_mol": 8.7, "delta_g_a_to_b_kcal_per_mol": 9.8, "b_at_equilibrium": "<1"}
{"tautomer_a": "CC(=O)OCC(N)C#N", "tautomer_b": "C=C(O)OCC(N)C#N", "delta_h_a_to_b_kcal_per_mol": 26.3, "delta_g_a_to_b_kcal_per_mol": 27.7, "b_at_equilibrium": "<1"}
{"tautomer_a": "CC(N)(C#N)C(N)=O", "tautomer_b": "CC(N)(C#N)C(=N)O", "delta_h_a_to_b_kcal_per_mol": 12.5, "delta_g_a_to_b_kcal_per_mol": 12.9, "b_at_equilibrium": "<1"}
{"tautomer_a": "COC(=O)CC(N)C#N", "tautomer_b": "COC(O)=CC(N)C#N", "delta_h_a_to_b_kcal_per_mol": 23.5, "delta_g_a_to_b_kcal_per_mol": 23.5, "b_at_equilibrium": "<1"}